Electron affinities of radicals (calculated, isolated molecules, 298.15 K, ±2 kJ/mol)

radical: anion; electron affinity (kJ/mol)
[CH2]C(=O)c1cccnc1S(C)(=O)=O: [CH2-]C(=O)c1cccnc1S(C)(=O)=O; 244.7
[CH2]S(=O)(=O)c1ncccc1C(C)=O: [CH2-]S(=O)(=O)c1ncccc1C(C)=O; 259.5